Calculated geometry (gas phase, Å, at the energy minimum):

38
C13H23NO
H 0.18 -0.88 2.65
C 1.54 -0.31 -0.32
C -0.73 -0.32 -1.40
C 1.03 1.29 -2.22
N -0.39 -1.46 0.73
H -3.85 0.29 -1.11
H -1.78 0.04 2.06
H -3.81 1.03 1.20
H -1.67 1.79 2.25
H 2.14 1.76 -0.41
H 0.77 -0.74 -2.89
H -0.28 -2.27 0.13
H 2.42 -1.88 2.65
H -2.82 -0.84 -0.21
H -0.52 0.34 -3.41
C -0.34 1.00 0.78
H 0.39 2.12 -1.92
C -2.90 1.16 0.61
C -1.68 0.98 1.51
H 3.42 -0.64 0.66
C 1.89 -1.77 1.70
H 0.03 -2.61 2.41
C 2.01 0.92 -1.10
H 1.57 1.64 -3.11
C 0.02 -0.27 -0.03
C -2.92 0.20 -0.56
H 2.31 0.34 1.59
H 3.00 0.70 -1.51
C 0.39 -1.69 1.95
C 2.37 -0.54 0.94
H -1.05 -1.36 -1.55
H -2.92 2.17 0.20
H 0.44 1.17 1.52
C 0.15 0.10 -2.58
H -0.31 1.86 0.10
O -1.87 0.51 -1.47
H 2.11 -2.66 1.11
H 1.69 -1.19 -0.95

Structure: C1CC[C@]23NCCC[C@@H]2CCC[C@@H]3OC1

32
C11H19NO
H 2.68 -1.94 -0.30
C -0.19 1.71 -0.00
H -1.79 -2.03 0.20
H -2.83 1.94 -1.74
H -1.00 3.60 -0.74
C 1.74 -1.40 -0.51
H -0.60 2.41 -1.99
H 2.99 0.63 0.72
H -0.54 -0.23 1.82
H -2.85 -0.09 -0.82
H 1.94 -0.69 -1.30
C 1.28 -0.69 0.77
H -1.04 -2.47 1.73
H 1.76 1.09 1.87
C 1.91 0.71 0.86
C 0.12 -3.00 0.00
H 1.63 -1.27 1.63
H 1.59 1.44 -1.16
C -2.27 0.63 -0.25
O 0.78 -2.30 -1.04
C -0.77 0.32 -0.21
H 0.87 -3.42 0.69
H -0.40 -3.83 -0.46
H -0.45 2.03 1.01
H -0.47 -0.03 -1.21
C -0.26 -0.64 0.84
C -1.01 2.54 -0.98
H 1.74 2.70 0.05
C -0.84 -2.07 0.73
C 1.32 1.71 -0.13
H -2.67 0.65 0.77
N -2.37 1.98 -0.85

Structure: C1C[C@H]2[C@H](CC[C@H]3CNC[C@@H]32)CO1

32
C11H19NO
C 1.96 0.75 0.15
C 1.09 -0.16 1.01
H -2.05 -0.59 -3.44
H 1.04 1.13 2.73
H 2.34 -0.07 2.78
C -0.86 -0.63 3.04
N -1.71 0.16 -2.86
C -1.97 -0.13 -1.43
C -0.59 -0.30 -0.81
H 3.01 0.60 0.39
C -0.40 -0.03 0.67
H -0.07 1.67 -1.39
C 1.73 0.52 -1.35
H -0.99 -1.97 1.38
C -0.25 0.35 -3.05
H -1.36 -1.31 3.72
H 2.06 -0.49 -1.62
H 2.32 1.23 -1.94
H 1.38 -1.20 0.81
H 0.24 -0.55 -3.43
C 0.25 0.66 -1.65
H -0.24 -1.32 -1.02
O 0.53 -0.79 3.29
H -0.06 1.16 -3.76
H -0.69 1.01 0.86
C -1.21 -0.93 1.59
C 1.30 0.09 2.49
H -2.48 0.72 -0.97
H -2.61 -1.00 -1.32
H -1.16 0.39 3.29
H 1.72 1.80 0.38
H -2.28 -0.77 1.44

Structure: C1C[C@H]2[C@@H](CC[C@H]3CNC[C@@H]32)CO1

19
C6H9N2OP
H -0.89 0.61 1.76
C 1.26 2.21 -0.25
O 3.05 -0.05 1.26
H 0.67 -1.62 1.35
H -2.80 -1.03 0.70
C -2.14 -1.22 -0.15
C 1.00 1.43 0.94
H -0.64 -0.73 -2.67
H 0.50 -1.23 -1.40
N 1.48 2.82 -1.21
C -0.21 0.43 0.92
H 0.63 0.38 -2.16
C -0.06 -0.38 -1.81
H 1.01 2.07 1.82
H -2.77 -1.53 -0.99
P -1.25 0.32 -0.61
H -1.47 -2.04 0.10
C 1.88 0.16 1.16
N 0.76 -0.63 1.21

Structure: CP(C)[C@H]1NC(=O)[C@H]1C#N

19
C6H9N2OP
H -0.57 1.69 1.81
H 0.60 0.45 2.30
P -1.07 -0.43 0.73
N 0.18 -0.76 -1.77
H 1.26 -0.10 -0.04
H -1.03 0.46 2.98
C -0.00 0.34 -2.56
H 0.61 -2.02 1.56
H -0.92 1.74 -1.12
C 0.04 1.26 -1.30
C -0.45 -2.05 1.30
N 1.99 2.99 -1.19
O -0.15 0.51 -3.73
H -1.01 -2.36 2.18
H 0.19 -1.74 -2.00
C 1.12 2.23 -1.25
H -0.61 -2.81 0.54
C -0.45 0.64 2.08
C 0.26 -0.05 -0.49

Structure: CP(C)[C@H]1NC(=O)[C@@H]1C#N

16
C6H8O2
O -2.15 0.30 -0.99
C -2.11 -0.07 0.31
C -0.94 -0.56 0.73
H -0.72 -0.90 1.73
C 0.04 -0.47 -0.41
H -1.08 -0.95 -2.23
C 1.94 0.37 1.11
C -0.89 -0.10 -1.58
H -3.02 0.08 0.86
H 2.84 0.97 1.06
C 1.14 0.55 -0.15
H -0.50 0.74 -2.15
O 1.36 1.47 -0.92
H 0.54 -1.43 -0.59
H 1.34 0.68 1.96
H 2.19 -0.68 1.26

Structure: CC(=O)[C@H]1C=COC1